# Isomers (computed, isolated molecules, 298.15 K)

## C14H19NO3 (±1.2 kJ/mol)

isomer,relative enthalpy (kJ/mol)
C#C[C@@H](O)Cc1coc([C@@H](OCC)C2CCC2)n1,0.8
C#C[C@@H](O)Cc1coc([C@H](OCC)C2CCC2)n1,0.0

## C10H13NO2 (±2 kJ/mol)

isomer,relative enthalpy (kJ/mol)
CC(=O)Oc1ncccc1C(C)C,10.0
C[C@@H](CCc1ccccc1)[N+](=O)[O-],270.9
CC(=O)OCCc1ccc(N)cc1,0.0

## C12H13FO3 (±3 kJ/mol)

isomer,relative enthalpy (kJ/mol)
CC(=O)CC(=O)C[C@@H](O)c1ccc(F)cc1,0.0
COc1ccc([C@@H](O)/C=C/C(=O)CF)cc1,125.2
COc1ccc(C(=O)/C=C/[C@@H](O)CF)cc1,101.2